# Effects of one substituent, calculated (gas phase, 298.15 K, machine-learned potential, ±2 kJ/mol)

## Bond dissociation enthalpy

| substituent | molecule | product | bond dissociation enthalpy (kJ/mol) |
| --- | --- | --- | --- |
| mercapto | Fc1ccc(S)cc1 | Fc1[c]cc(S)cc1 + [H] | 481.8 |
| 2-thienyl | 2-(4-fluorophenyl)thiophene, Fc1ccc(-c2cccs2)cc1 | Fc1[c]cc(-c2cccs2)cc1 + [H] | 481.9 |
| ethynyl | (4-fluorophenyl)acetylene, C#Cc1ccc(F)cc1 | C#Cc1c[c]c(F)cc1 + [H] | 482.9 |
| dimethylamino | CN(C)c1ccc(F)cc1 | CN(C)c1c[c]c(F)cc1 + [H] | 479.6 |
| hydroxy | Oc1ccc(F)cc1 | Oc1c[c]c(F)cc1 + [H] | 481.8 |
| ethyl | CCc1ccc(F)cc1 | CCc1c[c]c(F)cc1 + [H] | 481.0 |
| vinyl | C=Cc1ccc(F)cc1 | C=Cc1c[c]c(F)cc1 + [H] | 481.4 |
| tert-butyl | CC(C)(C)c1ccc(F)cc1 | CC(C)(C)c1c[c]c(F)cc1 + [H] | 480.5 |

| substituent | molecule | product | bond dissociation enthalpy (kJ/mol) |
| --- | --- | --- | --- |
| aminomethyl | CC(C)(C)c1ccc(CN)nc1 | CC(C)(C)c1[c]cc(CN)nc1 + [H] | 462.5 |
| acetyl | CC(=O)c1ccc(C(C)(C)C)cn1 | CC(=O)c1c[c]c(C(C)(C)C)cn1 + [H] | 463.8 |
| methylsulfonyl | CC(C)(C)c1ccc(S(C)(=O)=O)nc1 | CC(C)(C)c1[c]cc(S(C)(=O)=O)nc1 + [H] | 465.4 |
| phenyl | CC(C)(C)c1ccc(-c2ccccc2)nc1 | CC(C)(C)c1[c]cc(-c2ccccc2)nc1 + [H] | 463.5 |
| fluoro | CC(C)(C)c1ccc(F)nc1 | CC(C)(C)c1[c]cc(F)nc1 + [H] | 467.0 |
| vinyl | C=Cc1ccc(C(C)(C)C)cn1 | C=Cc1c[c]c(C(C)(C)C)cn1 + [H] | 463.8 |
| cyclopropyl | CC(C)(C)c1ccc(C2CC2)nc1 | CC(C)(C)c1[c]cc(C2CC2)nc1 + [H] | 463.2 |
| mercapto | CC(C)(C)c1ccc(S)nc1 | CC(C)(C)c1[c]cc(S)nc1 + [H] | 464.2 |

## Deprotonation enthalpy

| substituent | molecule | product | deprotonation enthalpy (kJ/mol) |
| --- | --- | --- | --- |
| acetyl | CC(=O)NC(=S)Nc1ccc(C(F)(F)F)cc1 | CC(=O)NC(=S)[N-]c1ccc(C(F)(F)F)cc1 | 1366.4 |
| cyclopropyl | FC(F)(F)c1ccc(NC(=S)NC2CC2)cc1 | FC(F)(F)c1ccc([N-]C(=S)NC2CC2)cc1 | 1384.8 |
| methoxymethyl | COCNC(=S)Nc1ccc(C(F)(F)F)cc1 | COCNC(=S)[N-]c1ccc(C(F)(F)F)cc1 | 1371.7 |
| methylsulfonyl | CS(=O)(=O)NC(=S)Nc1ccc(C(F)(F)F)cc1 | CS(=O)(=O)NC(=S)[N-]c1ccc(C(F)(F)F)cc1 | 1338.6 |
| hydroxymethyl | OCNC(=S)Nc1ccc(C(F)(F)F)cc1 | OCNC(=S)[N-]c1ccc(C(F)(F)F)cc1 | 1367.6 |
| cyclobutyl | FC(F)(F)c1ccc(NC(=S)NC2CCC2)cc1 | FC(F)(F)c1ccc([N-]C(=S)NC2CCC2)cc1 | 1384.6 |
| methoxy | CONC(=S)Nc1ccc(C(F)(F)F)cc1 | CONC(=S)[N-]c1ccc(C(F)(F)F)cc1 | 1377.5 |
| H | NC(=S)Nc1ccc(C(F)(F)F)cc1 | NC(=S)[N-]c1ccc(C(F)(F)F)cc1 | 1383.0 |